Bonds broken and formed (calculated, isolated molecules, 298.15 K, bond dissociation enthalpies in kJ/mol, ±2 kJ/mol)

Nc1cc([N+](=O)[O-])on1 + C → Cc1cc(N)no1 + O=[NH+][O-]; broken C-N in Nc1cc([N+](=O)[O-])on1 293, C-H in C 438; formed C-C in Cc1cc(N)no1 468, N-H in O=[NH+][O-] 294; ΔH 731 - 762 = -31 kJ/mol

CC(=O)Nc1cscn1 + CCl → C + CC(=O)Nc1ncsc1Cl; broken H-C in CC(=O)Nc1cscn1 502, C-Cl in CCl 350; formed H-C in C 438, C-Cl in CC(=O)Nc1ncsc1Cl 394; ΔH 852 - 832 = 20 kJ/mol